**Calculated bonds broken and formed (gas phase, 298.15 K, bond dissociation enthalpies in kJ/mol, machine-learned potential, ±2 kJ/mol)**

CSc1csc(Cc2ccccc2)n1 + Cl → ClCc1ccccc1 + CSc1cscn1: ΔH 50.3 kJ/mol
  broken: C-C in CSc1csc(Cc2ccccc2)n1 384.5, Cl-H in Cl 431.1
  formed: C-Cl in ClCc1ccccc1 299.6, C-H in CSc1cscn1 465.7

CSc1csc(Cl)n1 + S → CS + Sc1csc(Cl)n1: ΔH 16.1 kJ/mol
  broken: C-S in CSc1csc(Cl)n1 282.1, S-H in S 380.5
  formed: C-S in CS 311.1, S-H in Sc1csc(Cl)n1 335.4

CSc1csc(N(C)C)n1 + F → CF + CN(C)c1nc(S)cs1: ΔH 55.9 kJ/mol
  broken: C-S in CSc1csc(N(C)C)n1 271.9, F-H in F 570.3
  formed: C-F in CF 461.5, S-H in CN(C)c1nc(S)cs1 324.8

CSc1csc(SC)n1 + [H][H] → C + CSc1nc(S)cs1: ΔH -55.6 kJ/mol
  broken: C-S in CSc1csc(SC)n1 275.6, H-H in [H][H] 435.4
  formed: C-H in C 438.0, S-H in CSc1nc(S)cs1 328.6